Conformers, calculated (isolated molecules, atoms numbered as in the SMILES, hydrogens last, machine-learned potential, ±0.4 kJ/mol):

O=Cc1ccc2cccc(Cl)c2c1:

conformer: shape; ΔE (kJ/mol)
1: O1-C2-C3-C4 0°; 0.0
2: O1-C2-C3-C4 180°; 5.4

O=C(O)N1CN(CS[C@@H]2CC[C@@H]3CNCN[C@@H]3OC2)c2nn[nH]c21:

conformer: shape | ΔE (kJ/mol)
1: O1-C2-O3-H25 -1°; O1-C2-N4-C5 -6°; C5-N6-C7-S8 58°; N6-C7-S8-C9 125°; C7-S8-C9-C10 -68°; C11 on C12 axial; O18 on C17 equatorial | 0.0
2: O1-C2-O3-H25 -1°; O1-C2-N4-C5 -171°; C5-N6-C7-S8 -67°; N6-C7-S8-C9 -58°; C7-S8-C9-C10 -59°; C11 on C12 equatorial; O18 on C17 axial | 9.1
3: O1-C2-O3-H25 1°; O1-C2-N4-C5 168°; C5-N6-C7-S8 67°; N6-C7-S8-C9 65°; C7-S8-C9-C10 -157°; C11 on C12 equatorial; O18 on C17 axial | 11.0
4: O1-C2-O3-H25 1°; O1-C2-N4-C5 171°; C5-N6-C7-S8 62°; N6-C7-S8-C9 76°; C7-S8-C9-C10 -71°; C11 on C12 equatorial; O18 on C17 axial | 13.9
5: O1-C2-O3-H25 -1°; O1-C2-N4-C5 -10°; C5-N6-C7-S8 69°; N6-C7-S8-C9 63°; C7-S8-C9-C10 -171°; C11 on C12 axial; O18 on C17 equatorial | 16.6

O=C(O)N1CN(CS[C@@H]2CC[C@H]3CNCN[C@@H]3OC2)c2nn[nH]c21:

1: O1-C2-O3-H25 0°; O1-C2-N4-C5 -172°; C5-N6-C7-S8 57°; N6-C7-S8-C9 -135°; C7-S8-C9-C10 71°; C11 on C12 equatorial; O18 on C17 equatorial | 0.0
2: O1-C2-O3-H25 -1°; O1-C2-N4-C5 -11°; C5-N6-C7-S8 68°; N6-C7-S8-C9 65°; C7-S8-C9-C10 -159°; C11 on C12 equatorial; O18 on C17 equatorial | 0.7
3: O1-C2-O3-H25 -1°; O1-C2-N4-C5 -13°; C5-N6-C7-S8 53°; N6-C7-S8-C9 111°; C7-S8-C9-C10 -76°; C11 on C12 equatorial; O18 on C17 equatorial | 1.7
4: O1-C2-O3-H25 0°; O1-C2-N4-C5 11°; C5-N6-C7-S8 -68°; N6-C7-S8-C9 -61°; C7-S8-C9-C10 -66°; C11 on C12 equatorial; O18 on C17 equatorial | 10.0
5: O1-C2-O3-H25 -1°; O1-C2-N4-C5 -10°; C5-N6-C7-S8 67°; N6-C7-S8-C9 85°; C7-S8-C9-C10 82°; C11 on C12 equatorial; O18 on C17 equatorial | 16.0